Computed bond strengths (gas phase, 298.15 K, some bonds left out, machine-learned potential, ±0.02 eV):

**CS(=O)(=O)c1nc(Cl)c[nH]1**

bond: radicals formed; bond dissociation enthalpy (eV)
C-S: [CH3] + O=[S](=O)c1nc(Cl)c[nH]1; 3.166
C-S: C[S](=O)=O + Clc1c[nH][c]n1; 3.618
N-H: CS(=O)(=O)C1=NC(Cl)=C[N]1 + [H]; 4.153
C-Cl: CS(=O)(=O)c1n[c]c[nH]1 + [Cl]; 4.251
C-H: [CH2]S(=O)(=O)c1nc(Cl)c[nH]1 + [H]; 4.467
C-H: CS(=O)(=O)c1nc(Cl)[c][nH]1 + [H]; 5.318

**Nc1ccc(-c2cc[nH]n2)cc1**

N-H: [NH]c1ccc(-c2cc[nH]n2)cc1 + [H]; 3.852
N-H: Nc1ccc(C2=N[N]C=C2)cc1 + [H]; 4.238
C-N: [NH2] + [c]1ccc(-c2cc[nH]n2)cc1; 4.520
C-H: Nc1[c]cc(-c2cc[nH]n2)cc1 + [H]; 4.901
C-H: Nc1c[c]c(-c2cc[nH]n2)cc1 + [H]; 4.934
C-H: Nc1ccc(-c2c[c][nH]n2)cc1 + [H]; 5.177
C-H: Nc1ccc(-c2[c]c[nH]n2)cc1 + [H]; 5.205
C-C: Nc1cc[c]cc1 + [c]1cc[nH]n1; 5.425

**C=CC([SiH3])OCC=CF**

C-O: C=CC([O])[SiH3] + [CH2]C=CF; 2.654
C-Si: C=C[CH]OCC=CF + [SiH3]; 2.789
C-O: C=C[CH][SiH3] + [O]CC=CF; 2.942
C-H: C=C[C]([SiH3])OCC=CF + [H]; 3.433
C-H: C=CC([SiH3])O[CH]C=CF + [H]; 3.577
C-C: [CH]=C + FC=CCO[CH][SiH3]; 3.980
Si-H: C=CC([SiH2])OCC=CF + [H]; 4.011
C-C: [CH2]OC([SiH3])C=C + [CH]=CF; 4.396
C-H: C=[C]C([SiH3])OCC=CF + [H]; 4.696
C-H: [CH]=CC([SiH3])OCC=CF + [H]; 4.838
C-H: C=CC([SiH3])OCC=[C]F + [H]; 4.892
C-H: C=CC([SiH3])OC[C]=CF + [H]; 4.893
C-F: [CH]=CCOC([SiH3])C=C + [F]; 5.388

**COC(=O)CNc1cccc(C)c1**

C-N: [CH2]C(=O)OC + Cc1cccc([NH])c1; 3.000
C-H: COC(=O)[CH]Nc1cccc(C)c1 + [H]; 3.417
C-C: CO[C]=O + [CH2]Nc1cccc(C)c1; 3.679
C-H: [CH2]c1cccc(NCC(=O)OC)c1 + [H]; 3.879
N-H: COC(=O)C[N]c1cccc(C)c1 + [H]; 3.970
C-H: [CH2]OC(=O)CNc1cccc(C)c1 + [H]; 4.329
C-N: COC(=O)C[NH] + Cc1c[c]ccc1; 4.365
C-O: C[O] + Cc1cccc(NC[C]=O)c1; 4.416
C-C: COC(=O)CNc1c[c]ccc1 + [CH3]; 4.462
C-H: COC(=O)CNc1c[c]cc(C)c1 + [H]; 4.867
C-H: COC(=O)CNc1[c]c(C)ccc1 + [H]; 4.884
C-H: COC(=O)CNc1[c]ccc(C)c1 + [H]; 4.902
C-H: COC(=O)CNc1cc[c]c(C)c1 + [H]; 4.924

**C=CC1C(=O)NC(=O)C1N**

C-H: C=CC1[C](N)C(=O)NC1=O + [H]; 3.445
C-H: C=C[C]1C(=O)NC(=O)C1N + [H]; 3.454
C-N: C=CC1[CH]C(=O)NC1=O + [NH2]; 3.535
C-C: [CH]=C + NC1[CH]C(=O)NC1=O; 4.153
N-H: C=CC1C(=O)NC(=O)C1[NH] + [H]; 4.364
C-H: C=[C]C1C(=O)NC(=O)C1N + [H]; 4.738
C-H: [CH]=CC1C(=O)NC(=O)C1N + [H]; 4.792

**O=[N+]([O-])c1cccc2cc(F)[nH]c12**

C-N: O=[N+][O-] + Fc1cc2ccc[c]c2[nH]1; 3.368
N-H: O=[N+]([O-])c1cccc2c1[N]C(F)=C2 + [H]; 4.197
C-H: O=[N+]([O-])c1cc[c]c2cc(F)[nH]c12 + [H]; 4.933
C-H: O=[N+]([O-])c1c[c]cc2cc(F)[nH]c12 + [H]; 4.938
C-H: O=[N+]([O-])c1[c]ccc2cc(F)[nH]c12 + [H]; 5.028
C-H: O=[N+]([O-])c1cccc2[c]c(F)[nH]c12 + [H]; 5.304
C-F: O=[N+]([O-])c1cccc2c[c][nH]c12 + [F]; 5.628

**COC(=O)c1ccccc1OC**

C-O: COC(=O)c1ccccc1[O] + [CH3]; 2.844
C-O: [CH3] + COc1ccccc1C([O])=O; 3.679
C-O: C[O] + COc1ccccc1[C]=O; 4.224
C-H: [CH2]Oc1ccccc1C(=O)OC + [H]; 4.233
C-O: COC(=O)c1[c]cccc1 + C[O]; 4.260
C-H: [CH2]OC(=O)c1ccccc1OC + [H]; 4.292
C-C: CO[C]=O + COc1[c]cccc1; 4.473
C-H: COC(=O)c1ccc[c]c1OC + [H]; 4.865
C-H: COC(=O)c1cc[c]cc1OC + [H]; 4.876
C-H: COC(=O)c1[c]cccc1OC + [H]; 4.917
C-H: COC(=O)c1c[c]ccc1OC + [H]; 4.944

**COP(=O)(OC)OCC(C)(C)C**

C-C: COP(=O)(OC)OC[C](C)C + [CH3]; 3.836
C-C: [CH2]OP(=O)(OC)OC + C[C](C)C; 3.854
C-O: [CH3] + COP([O])(=O)OCC(C)(C)C; 3.895
C-O: COP([O])(=O)OC + [CH2]C(C)(C)C; 4.070
C-H: COP(=O)(OC)O[CH]C(C)(C)C + [H]; 4.299
C-H: [CH2]OP(=O)(OC)OCC(C)(C)C + [H]; 4.326
C-H: [CH2]C(C)(C)COP(=O)(OC)OC + [H]; 4.454
O-P: C[O] + CO[P](=O)OCC(C)(C)C; 4.879
O-P: CO[P](=O)OC + CC(C)(C)C[O]; 4.894